Computed conformers (isolated molecules, atoms numbered as in the SMILES, hydrogens last, machine-learned potential, ±0.1 kcal/mol)

**COc1cc(N)c(/C(=N\O)S(=O)(=O)NC(F)F)c(C(N)=O)c1**

| conformer | shape | relative energy (kcal/mol) |
| --- | --- | --- |
| 1 | C1-O2-C3-C4 1°; C4-C5-N6-H27 -26°; C5-C7-C8-N9 91°; C8-N9-O10-H29 180°; C7-C8-S11-O12 123°; hydrogen bond N14-H···O21 2.07 Å | 0.00 |
| 2 | C1-O2-C3-C4 180°; C4-C5-N6-H27 -160°; C5-C7-C8-N9 93°; C8-N9-O10-H29 -180°; C7-C8-S11-O12 124°; hydrogen bond N14-H···O21 2.08 Å | 0.38 |
| 3 | C1-O2-C3-C4 -180°; C4-C5-N6-H27 -155°; C5-C7-C8-N9 101°; C8-N9-O10-H29 179°; C7-C8-S11-O12 95°; hydrogen bond N6-H···O12 2.14 Å | 0.87 |
| 4 | C1-O2-C3-C4 -179°; C4-C5-N6-H27 152°; C5-C7-C8-N9 65°; C8-N9-O10-H29 173°; C7-C8-S11-O12 92° | 1.25 |

**O=c1cc(OC(F)(F)F)[nH]c(=O)[nH]1**

| conformer | shape | relative energy (kcal/mol) |
| --- | --- | --- |
| 1 | C3-C4-O5-C6 0°; C4-O5-C6-F7 60° | 0.00 |
| 2 | C3-C4-O5-C6 108°; C4-O5-C6-F7 69° | 1.68 |

**CC(C)(C)[C@@H]1C[C@@H](Br)C(=O)O1**

| conformer | shape | relative energy (kcal/mol) |
| --- | --- | --- |
| 1 | C1-C2-C5-C6 -179° | 0.00 |
| 2 | C1-C2-C5-C6 -67° | 1.84 |

**C(=C/[C@@]12CCN[C@H]1OC[C@@H]1NCC[C@H]12)/[C@@H]1COc2nc[nH]c21**

| conformer | shape | relative energy (kcal/mol) |
| --- | --- | --- |
| 1 | C1-C2-C3-C4 59°; C2-C1-C15-C16 -116°; C2 on C3 axial; C4 on C3 equatorial; N6 on C7 equatorial; N11 on C10 equatorial; C13 on C14 equatorial | 0.00 |
| 2 | C1-C2-C3-C4 -137°; C2-C1-C15-C16 -161°; C2 on C3 axial; C4 on C3 equatorial; N6 on C7 equatorial; N11 on C10 equatorial; C13 on C14 equatorial; hydrogen bond N21-H···N6 2.05 Å | 0.68 |
| 3 | C1-C2-C3-C4 58°; C2-C1-C15-C16 -115°; C2 on C3 axial; C4 on C3 equatorial; N6 on C7 equatorial; N11 on C10 equatorial; C13 on C14 equatorial | 0.74 |
| 4 | C1-C2-C3-C4 58°; C2-C1-C15-C16 -116°; C2 on C3 axial; C4 on C3 equatorial; N6 on C7 equatorial; N11 on C10 equatorial; C13 on C14 equatorial | 1.39 |

**C(=C/[C@@]12CCN[C@H]1OC[C@H]1NCC[C@H]12)/[C@H]1COc2nc[nH]c21**

| conformer | shape | relative energy (kcal/mol) |
| --- | --- | --- |
| 1 | C1-C2-C3-C4 -112°; C2-C1-C15-C16 144°; C2 on C3 axial; C4 on C3 equatorial; N6 on C7 equatorial; N11 on C10 axial; C13 on C14 equatorial | 0.00 |
| 2 | C1-C2-C3-C4 58°; C2-C1-C15-C16 132° | 3.39 |
| 3 | C1-C2-C3-C4 58°; C2-C1-C15-C16 131° | 3.89 |
| 4 | C1-C2-C3-C4 -20°; C2-C1-C15-C16 157°; hydrogen bond N21-H···N6 2.19 Å | 4.44 |
| 5 | C1-C2-C3-C4 58°; C2-C1-C15-C16 133° | 5.11 |

**C=CCC[C@@H](C=C)C(C)C**

| conformer | shape | relative energy (kcal/mol) |
| --- | --- | --- |
| 1 | C1-C2-C3-C4 -121°; C2-C3-C4-C5 65°; C3-C4-C5-C6 66°; C4-C5-C6-C7 -121°; C4-C5-C8-C9 172° | 0.00 |
| 2 | C1-C2-C3-C4 -123°; C2-C3-C4-C5 64°; C3-C4-C5-C6 59°; C4-C5-C6-C7 -117°; C4-C5-C8-C9 57° | 0.12 |
| 3 | C1-C2-C3-C4 -118°; C2-C3-C4-C5 177°; C3-C4-C5-C6 59°; C4-C5-C6-C7 -117°; C4-C5-C8-C9 55° | 0.51 |
| 4 | C1-C2-C3-C4 123°; C2-C3-C4-C5 -59°; C3-C4-C5-C6 179°; C4-C5-C6-C7 -118°; C4-C5-C8-C9 176° | 0.53 |
| 5 | C1-C2-C3-C4 0°; C2-C3-C4-C5 180°; C3-C4-C5-C6 67°; C4-C5-C6-C7 -122°; C4-C5-C8-C9 171° | 0.55 |